Conformers (computed, gas phase, atoms numbered as in the SMILES, hydrogens last, ±0.4 kJ/mol):

**NC(=O)/C=C/C1CC1**

{"conformer": "1", "shape": "H9-N1-C2-O3 -9°; N1-C2-C4-C5 -178°; C4-C5-C6-C7 79°", "delta_e_kj_per_mol": 0.00}
{"conformer": "2", "shape": "H9-N1-C2-O3 -157°; N1-C2-C4-C5 20°; C4-C5-C6-C7 14°", "delta_e_kj_per_mol": 5.13}
{"conformer": "3", "shape": "H9-N1-C2-O3 -10°; N1-C2-C4-C5 21°; C4-C5-C6-C7 35°", "delta_e_kj_per_mol": 5.69}

**NC(=O)/C=C\C1CC1**

{"conformer": "1", "shape": "H9-N1-C2-O3 -175°; N1-C2-C4-C5 -179°; C4-C5-C6-C7 146°", "delta_e_kj_per_mol": 0.00}
{"conformer": "2", "shape": "H9-N1-C2-O3 11°; N1-C2-C4-C5 -36°; C4-C5-C6-C7 -154°", "delta_e_kj_per_mol": 8.30}
{"conformer": "3", "shape": "H9-N1-C2-O3 -167°; N1-C2-C4-C5 -27°; C4-C5-C6-C7 -122°", "delta_e_kj_per_mol": 17.34}

**NC(=O)/C=C/[C@@H]1CO1**

{"conformer": "1", "shape": "H9-N1-C2-O3 -171°; N1-C2-C4-C5 -178°; C4-C5-C6-C7 70°", "delta_e_kj_per_mol": 0.00}
{"conformer": "2", "shape": "H9-N1-C2-O3 171°; N1-C2-C4-C5 177°; C4-C5-C6-C7 -151°", "delta_e_kj_per_mol": 1.28}
{"conformer": "3", "shape": "H9-N1-C2-O3 -159°; N1-C2-C4-C5 23°; C4-C5-C6-C7 -150°", "delta_e_kj_per_mol": 5.28}
{"conformer": "4", "shape": "H9-N1-C2-O3 10°; N1-C2-C4-C5 -26°; C4-C5-C6-C7 65°", "delta_e_kj_per_mol": 8.73}
{"conformer": "5", "shape": "H9-N1-C2-O3 -10°; N1-C2-C4-C5 23°; C4-C5-C6-C7 71°", "delta_e_kj_per_mol": 9.72}

**NC(=O)/C=C\[C@@H]1CO1**

{"conformer": "1", "shape": "H9-N1-C2-O3 -7°; N1-C2-C4-C5 -171°; C4-C5-C6-C7 -140°", "delta_e_kj_per_mol": 0.00}
{"conformer": "2", "shape": "H9-N1-C2-O3 7°; N1-C2-C4-C5 -32°; C4-C5-C6-C7 153°; hydrogen bond N1-H···O8 2.16 Å", "delta_e_kj_per_mol": 9.31}
{"conformer": "3", "shape": "H9-N1-C2-O3 -11°; N1-C2-C4-C5 38°; C4-C5-C6-C7 -140°", "delta_e_kj_per_mol": 10.85}
{"conformer": "4", "shape": "H9-N1-C2-O3 5°; N1-C2-C4-C5 -23°; C4-C5-C6-C7 119°; hydrogen bond N1-H···O8 1.88 Å", "delta_e_kj_per_mol": 11.30}

**NC(=O)/C=C/CCl**

{"conformer": "1", "shape": "H8-N1-C2-O3 -180°; N1-C2-C4-C5 -180°; C4-C5-C6-Cl7 0°", "delta_e_kj_per_mol": 0.00}
{"conformer": "2", "shape": "H8-N1-C2-O3 171°; N1-C2-C4-C5 178°; C4-C5-C6-Cl7 118°", "delta_e_kj_per_mol": 2.77}
{"conformer": "3", "shape": "H8-N1-C2-O3 9°; N1-C2-C4-C5 -26°; C4-C5-C6-Cl7 -119°", "delta_e_kj_per_mol": 6.16}
{"conformer": "4", "shape": "H8-N1-C2-O3 -10°; N1-C2-C4-C5 27°; C4-C5-C6-Cl7 3°", "delta_e_kj_per_mol": 10.20}

**NC(=O)/C=C/CF**

{"conformer": "1", "shape": "H8-N1-C2-O3 177°; N1-C2-C4-C5 -180°; C4-C5-C6-F7 0°", "delta_e_kj_per_mol": 0.00}
{"conformer": "2", "shape": "H8-N1-C2-O3 171°; N1-C2-C4-C5 177°; C4-C5-C6-F7 126°", "delta_e_kj_per_mol": 6.51}
{"conformer": "3", "shape": "H8-N1-C2-O3 -157°; N1-C2-C4-C5 25°; C4-C5-C6-F7 3°", "delta_e_kj_per_mol": 10.09}